## Tautomeric equilibria, calculated (isolated molecules, 298.15 K, ±0.4 kcal/mol)

tautomer A: tautomer B; ΔH (A to B) (kcal/mol); ΔG (A to B) (kcal/mol); B at equilibrium (%)
CS(=O)C=CO: CS(=O)CC=O; -0.9; -1.9; 96
C=C(O)CNCCN: CC(=O)CNCCN; -10.7; -10.8; >99
CC(O)=CNCCN: CC(=O)CNCCN; -5.6; -5.5; >99
CC=C(O)OCC(C)C: CCC(=O)OCC(C)C; -25.5; -25.2; >99
FC(F)=C(S)CCl: FC(F)C(=S)CCl; -0.4; -0.4; 67
FC(F)C(S)=CCl: FC(F)C(=S)CCl; 4.9; 4.9; <1
CC(=O)C(O)=C(C)O: CC(=O)C(O)C(C)=O; -2.8; -3.5; >99
C=C(O)C(O)=C(C)O: CC(=O)C(O)C(C)=O; -20.0; -20.9; >99
C=C(O)C(O)C(C)=O: CC(=O)C(O)C(C)=O; -10.8; -11.5; >99
CC(=O)C(=O)C(C)O: CC(=O)C(O)C(C)=O; -5.4; -5.3; >99
CCC=NCN=C(C)O: CCC=NCNC(C)=O; -10.1; -11.0; >99
C=C(O)NCN=CCC: CCC=NCNC(C)=O; -24.0; -24.8; >99
C=C(O)OCN=C=N: CC(=O)OCN=C=N; -27.2; -27.3; >99
C=C(O)OCC(N)CF: CC(=O)OCC(N)CF; -25.9; -26.3; >99
CC(C=CO)CF: CC(CF)CC=O; -7.8; -8.3; >99
ON=c1cc[nH]cn1: ONc1ccncn1; -8.1; -7.8; >99
ON=c1ccnc[nH]1: ONc1ccncn1; -1.9; -1.9; 96
C#CCCC=NO: C#CCCCN=O; 15.4; 15.3; <1
CC(O)C(=O)N(C)C: CC(=O)C(O)N(C)C; 12.1; 12.1; <1
CC(O)=C(O)N(C)C: CC(=O)C(O)N(C)C; -12.6; -11.9; >99
C=C(O)C(O)N(C)C: CC(=O)C(O)N(C)C; -11.6; -12.7; >99